A distorted molecule: calculated positions (Å), relaxed positions (Å), forces (eV/Å, ±0.009) and work on the way back, half of force times distance (eV); atoms in the order of the SMILES, hydrogens last

C=C[C@@H](Cc1ccccc1)OC(=O)CC

31
positions, relaxed positions, forces, work
C 1.125 1.812 2.366 1.159 1.828 2.390 1.057 1.240 1.522 0.046
C 0.245 1.516 1.464 0.265 1.510 1.458 0.970 -1.574 -0.960 0.017
C 0.287 0.288 0.647 0.237 0.234 0.680 -2.721 -1.940 1.252 0.141
C 0.292 0.470 -0.828 0.329 0.472 -0.831 0.550 1.847 0.789 0.011
C -0.958 1.101 -1.288 -0.925 1.105 -1.366 1.605 -0.765 -0.154 0.031
C -2.053 0.366 -1.501 -2.073 0.328 -1.532 -3.054 -1.671 -0.463 0.069
C -3.221 0.977 -1.983 -3.255 0.899 -1.986 -1.262 -3.136 -0.020 0.144
C -3.268 2.296 -2.337 -3.306 2.258 -2.280 1.499 -0.763 0.824 0.009
C -2.124 3.051 -2.190 -2.169 3.040 -2.120 0.238 -1.153 0.848 0.031
C -0.999 2.390 -1.650 -0.986 2.465 -1.665 1.970 5.589 -0.666 0.227
O 1.329 -0.575 1.097 1.338 -0.584 1.104 0.334 -0.545 -0.288 0.003
C 1.170 -1.917 0.911 1.185 -1.909 0.924 0.896 -0.505 0.833 0.010
O 0.193 -2.469 0.480 0.199 -2.412 0.446 -0.143 0.632 -0.246 0.022
C 2.412 -2.721 1.428 2.400 -2.659 1.400 -0.808 2.342 -4.217 0.136
C 2.222 -4.148 1.181 2.264 -4.159 1.216 2.965 -0.573 3.291 0.123
H 1.922 1.162 2.603 1.954 1.150 2.662 0.721 -0.520 0.199 0.021
H 1.080 2.761 2.884 1.106 2.779 2.899 -0.065 -0.095 0.126 -0.001
H -0.510 2.172 1.270 -0.524 2.206 1.200 -2.040 1.576 -0.715 0.066
H -0.708 -0.238 0.844 -0.688 -0.309 0.886 1.128 0.304 0.009 0.001
H 0.472 -0.442 -1.277 0.481 -0.496 -1.307 0.123 -1.961 -0.997 0.068
H 1.105 1.117 -1.057 1.200 1.097 -1.035 0.864 0.534 -0.429 0.031
H -2.068 -0.714 -1.322 -2.032 -0.731 -1.307 0.066 0.408 0.086 -0.002
H -4.125 0.274 -2.118 -4.135 0.284 -2.114 1.385 1.445 0.185 0.001
H -4.169 2.679 -2.619 -4.226 2.702 -2.635 -2.132 1.239 -0.975 0.083
H -2.209 4.095 -2.382 -2.200 4.096 -2.349 0.609 0.581 -0.164 0.000
H -0.042 3.068 -1.513 -0.102 3.077 -1.540 -1.879 -1.555 -0.220 0.052
H 3.282 -2.296 0.871 3.259 -2.262 0.857 -0.494 -0.321 0.536 -0.004
H 2.502 -2.475 2.405 2.558 -2.395 2.446 0.507 0.660 3.118 0.105
H 2.102 -4.419 0.229 2.110 -4.408 0.168 -0.465 -0.740 -3.807 0.110
H 1.423 -4.508 1.730 1.412 -4.542 1.772 -1.670 -0.780 1.063 0.045
H 3.138 -4.667 1.569 3.163 -4.665 1.564 -0.758 0.198 -0.362 -0.008

Sum of the work: 1.590 eV. Energy above the relaxed shape: 1.576 eV